A distorted molecule: calculated positions (Å), displacements from the relaxed shape (Å), forces (eV/Å, ±0.009) and work on the way back, half of force times distance (eV); atoms in the order of the SMILES, hydrogens last

# C=C[C@H](CO)O/C=C/Oc1ccccc1

Positions:
C1 -2.78 -0.64 2.32
C2 -2.95 -0.50 1.01
C3 -2.23 -1.31 -0.03
C4 -3.18 -2.29 -0.70
O5 -2.55 -2.98 -1.76
O6 -1.18 -2.11 0.50
C7 0.01 -1.50 0.74
C8 0.28 -0.20 0.68
O9 1.53 0.23 1.05
C10 2.17 1.08 0.18
C11 3.24 1.80 0.71
C12 3.95 2.67 -0.11
C13 3.59 2.82 -1.45
C14 2.53 2.09 -1.96
C15 1.81 1.22 -1.15
H16 -2.07 -1.35 2.72
H17 -3.35 -0.04 3.02
H18 -3.66 0.22 0.63
H19 -1.82 -0.66 -0.80
H20 -4.03 -1.76 -1.12
H21 -3.55 -2.98 0.07
H22 -1.77 -3.40 -1.40
H23 0.93 -2.35 1.08
H24 -0.44 0.57 0.43
H25 3.50 1.67 1.75
H26 4.78 3.23 0.29
H27 4.15 3.50 -2.09
H28 2.25 2.20 -3.00
H29 1.00 0.63 -1.56

Displacements:
C1 0.00 0.00 0.00
C2 0.00 0.00 0.00
C3 0.00 0.00 0.00
C4 0.00 0.00 0.00
O5 0.00 0.00 0.00
O6 0.00 0.00 0.00
C7 0.00 0.00 0.00
C8 0.00 0.00 0.00
O9 0.00 0.00 0.00
C10 0.00 0.00 0.00
C11 0.00 0.00 0.00
C12 0.00 0.00 0.00
C13 0.00 0.00 0.00
C14 0.00 0.00 0.00
C15 0.00 0.00 0.00
H16 0.00 0.00 0.00
H17 0.00 0.00 0.00
H18 0.00 0.00 0.00
H19 0.00 0.00 0.00
H20 0.00 0.00 0.00
H21 0.00 0.00 0.00
H22 0.00 0.00 0.00
H23 0.15 -0.14 0.06
H24 0.00 0.00 0.00
H25 0.00 0.00 0.00
H26 0.00 0.00 0.00
H27 0.00 0.00 0.00
H28 0.00 0.00 0.00
H29 0.00 0.00 0.00

Forces:
C1 0.01 0.00 0.03
C2 -0.01 0.00 -0.04
C3 -0.02 0.08 -0.05
C4 -0.01 0.00 0.00
O5 -0.02 0.02 0.00
O6 0.28 -0.08 0.11
C7 2.53 -2.65 0.95
C8 0.25 -0.14 0.08
O9 0.00 0.04 -0.01
C10 0.01 0.00 0.02
C11 0.00 0.00 0.00
C12 0.00 -0.01 -0.02
C13 0.00 0.00 0.01
C14 0.03 0.03 -0.01
C15 -0.01 -0.01 0.02
H16 0.01 -0.01 0.00
H17 -0.01 0.00 0.00
H18 0.00 0.00 0.00
H19 -0.01 -0.01 0.01
H20 0.01 -0.01 0.01
H21 0.00 -0.01 0.00
H22 0.03 -0.02 0.01
H23 -2.99 2.81 -1.11
H24 -0.03 -0.03 0.01
H25 0.00 0.00 -0.01
H26 0.00 0.00 0.00
H27 0.00 -0.01 0.00
H28 0.00 0.00 -0.01
H29 -0.01 -0.01 -0.01

Work:
C1 0.00
C2 0.00
C3 0.00
C4 0.00
O5 0.00
O6 0.00
C7 0.00
C8 0.00
O9 0.00
C10 0.00
C11 0.00
C12 0.00
C13 0.00
C14 0.00
C15 0.00
H16 0.00
H17 0.00
H18 0.00
H19 0.00
H20 0.00
H21 0.00
H22 0.00
H23 0.45
H24 0.00
H25 0.00
H26 0.00
H27 0.00
H28 0.00
H29 0.00

Sum of the work: 0.45 eV. Energy above the relaxed shape: 0.56 eV